Reaction energies, calculated (isolated molecules, 298.15 K, ±0.6 to 1.2 kcal/mol):

reaction	reaction enthalpy (kcal/mol)
Nc1cncc(S(N)(=O)=O)c1NO + chlorine (ClCl) = Nc1cnc(Cl)c(S(N)(=O)=O)c1NO + hydrogen chloride (Cl)	-23.1
Nc1cncc(S(N)(=O)=O)c1NO + nitric acid (O[N+](=O)[O-]) = Nc1c([N+](=O)[O-])ncc(S(N)(=O)=O)c1NO + water (O)	-27.8
Nc1cncc(S(N)(=O)=O)c1NO + nitric acid (O[N+](=O)[O-]) = Nc1cnc([N+](=O)[O-])c(S(N)(=O)=O)c1NO + water (O)	-22.1
Nc1cncc(S(N)(=O)=O)c1NO + chlorine (ClCl) = Nc1c(Cl)ncc(S(N)(=O)=O)c1NO + hydrogen chloride (Cl)	-30.2
Nc1cncnc1S + chlorine (ClCl) = Nc1cnc(Cl)nc1S + hydrogen chloride (Cl)	-29.2
Nc1cncnc1S + chlorine (ClCl) = Nc1c(S)ncnc1Cl + hydrogen chloride (Cl)	-32.1
Nc1cncnc1S + nitric acid (O[N+](=O)[O-]) = Nc1c(S)ncnc1[N+](=O)[O-] + water (O)	-28.6
Nc1cncnc1S + nitric acid (O[N+](=O)[O-]) = Nc1cnc([N+](=O)[O-])nc1S + water (O)	-25.4
Nc1cnn(C=NO)n1 + chlorine (ClCl) = Nc1nn(C=NO)nc1Cl + hydrogen chloride (Cl)	-26.3
Nc1cnn(C=NO)n1 + hydrogen ([H][H]) = Nc1cnn(CNO)n1	-17.7
Nc1cnn(C=NO)n1 + nitric acid (O[N+](=O)[O-]) = Nc1nn(C=NO)nc1[N+](=O)[O-] + water (O)	-25.9
Nc1cnnc(OC(F)(F)F)c1 + nitric acid (O[N+](=O)[O-]) = Nc1cc(OC(F)(F)F)nnc1[N+](=O)[O-] + water (O)	-26.6
Nc1cnnc(OC(F)(F)F)c1 + chlorine (ClCl) = Nc1cnnc(OC(F)(F)F)c1Cl + hydrogen chloride (Cl)	-27.3
Nc1cnnc(OC(F)(F)F)c1 + nitric acid (O[N+](=O)[O-]) = Nc1cnnc(OC(F)(F)F)c1[N+](=O)[O-] + water (O)	-22.1
Nc1cnnc(OC(F)(F)F)c1 + chlorine (ClCl) = Nc1cc(OC(F)(F)F)nnc1Cl + hydrogen chloride (Cl)	-30.1
Nc1cnncc1NC(=O)NC1Cc2onnc2C1B(O)O + chlorine (ClCl) = Nc1cnnc(Cl)c1NC(=O)NC1Cc2onnc2C1B(O)O + hydrogen chloride (Cl)	-30.3
Nc1cnncc1NC(=O)NC1Cc2onnc2C1B(O)O + nitric acid (O[N+](=O)[O-]) = Nc1c(NC(=O)NC2Cc3onnc3C2B(O)O)cnnc1[N+](=O)[O-] + water (O)	-27.7
Nc1cnncc1NC(=O)NC1Cc2onnc2C1B(O)O + chlorine (ClCl) = Nc1cnncc1NC(=O)NC1(Cl)Cc2onnc2C1B(O)O + hydrogen chloride (Cl)	-32.1
Nc1cnncc1NC(=O)NC1Cc2onnc2C1B(O)O + chlorine (ClCl) = Nc1cnncc1NC(=O)NC1Cc2onnc2C1(Cl)B(O)O + hydrogen chloride (Cl)	-32.2
Nc1cnncc1NC(=O)NC1Cc2onnc2C1B(O)O + nitric acid (O[N+](=O)[O-]) = Nc1cnnc([N+](=O)[O-])c1NC(=O)NC1Cc2onnc2C1B(O)O + water (O)	-28.9
Nc1cnncc1NC(=O)NC1Cc2onnc2C1B(O)O + chlorine (ClCl) = Nc1c(NC(=O)NC2Cc3onnc3C2B(O)O)cnnc1Cl + hydrogen chloride (Cl)	-33.3
Nc1cnncc1NC(=O)NC1Cc2onnc2C1B(O)O + water (O) = Nc1cnncc1N + O=C(O)NC1Cc2onnc2C1B(O)O	-2.6
Nc1cnncc1NC(=O)NC1Cc2onnc2C1B(O)O + water (O) = NC1Cc2onnc2C1B(O)O + Nc1cnncc1NC(=O)O	3.1
Nc1cnncn1 + chlorine (ClCl) = Nc1cnnc(Cl)n1 + hydrogen chloride (Cl)	-29.1
Nc1cnncn1 + nitric acid (O[N+](=O)[O-]) = Nc1ncnnc1[N+](=O)[O-] + water (O)	-26.8
Nc1cnncn1 + nitric acid (O[N+](=O)[O-]) = Nc1cnnc([N+](=O)[O-])n1 + water (O)	-23.6
Nc1cnncn1 + chlorine (ClCl) = Nc1ncnnc1Cl + hydrogen chloride (Cl)	-30.6
Nc1cnnn1CCO + methane (C) = CCn1nncc1N + methanol (CO)	8.5
Nc1cnnn1CCO + methane (C) = ethanol (CCO) + Cn1nncc1N	7.5
Nc1cnnn1CCO + nitric acid (O[N+](=O)[O-]) = Nc1c([N+](=O)[O-])nnn1CCO + water (O)	-31.3
Nc1cnnn1CCO = C=Cn1nncc1N + water (O)	11.6
Nc1cnnn1CCO + chlorine (ClCl) = Nc1cnnn1CC(O)Cl + hydrogen chloride (Cl)	-34.4
Nc1cnnn1CCO + chlorine (ClCl) = Nc1c(Cl)nnn1CCO + hydrogen chloride (Cl)	-27.8
Nc1cnnn1CCO = Nc1cnnn1CC=O + hydrogen ([H][H])	20.9
Nc1cnnn1CCO + chlorine (ClCl) = Nc1cnnn1C(Cl)CO + hydrogen chloride (Cl)	-28.3
Nc1cnnnc1 + chlorine (ClCl) = Nc1cnnnc1Cl + hydrogen chloride (Cl)	-30.9
Nc1cnnnc1 + nitric acid (O[N+](=O)[O-]) = Nc1cnnnc1[N+](=O)[O-] + water (O)	-27.2